# Computed conformers (gas phase, atoms numbered as in the SMILES, hydrogens last, ±0.4 kJ/mol)

## NC(=O)c1ccc(C[C@@H]2CCC[C@]2(F)C(N)=O)nn1

| conformer | shape | energy above the lowest (kJ/mol) |
| --- | --- | --- |
| 1 | H20-N1-C2-O3 3°; N1-C2-C4-C5 -179°; C6-C7-C8-C9 98°; C7-C8-C9-C10 43°; C12-C13-C15-N16 131° | 0.0 |
| 2 | H20-N1-C2-O3 -1°; N1-C2-C4-C5 180°; C6-C7-C8-C9 82°; C7-C8-C9-C10 -169°; C12-C13-C15-N16 150°; hydrogen bond N16-H···N18 2.11 Å | 0.0 |
| 3 | H20-N1-C2-O3 -1°; N1-C2-C4-C5 179°; C6-C7-C8-C9 102°; C7-C8-C9-C10 -63°; C12-C13-C15-N16 124° | 2.5 |
| 4 | H20-N1-C2-O3 0°; N1-C2-C4-C5 -179°; C6-C7-C8-C9 -79°; C7-C8-C9-C10 -68°; C12-C13-C15-N16 135° | 3.0 |
| 5 | H20-N1-C2-O3 1°; N1-C2-C4-C5 179°; C6-C7-C8-C9 79°; C7-C8-C9-C10 -176°; C12-C13-C15-N16 113° | 3.0 |

## C#C[C@@H]1C(=O)N[C@H]1N(C)C

| conformer | shape | energy above the lowest (kJ/mol) |
| --- | --- | --- |
| 1 | N6-C7-N8-C9 57° | 0.0 |
| 2 | N6-C7-N8-C9 44° | 3.2 |
| 3 | N6-C7-N8-C9 174° | 3.6 |